Heats of reaction (calculated, isolated molecules, 298.15 K, ±0.6 kcal/mol):

| reaction | type | reaction enthalpy (kcal/mol) |
| --- | --- | --- |
| COc1c(O)csc1[N+](=O)[O-] + O = COc1cscc1O + O[N+](=O)[O-] | reverse of the nitration of the aromatic ring with nitric acid | 22.6 |
| COc1csc(Cl)c1O + Cl = COc1cscc1O + ClCl | reverse of the chlorination of the aromatic ring | 24.6 |